Electron affinities of radicals (computed, gas phase, 298.15 K, ±1.9 kJ/mol)

radical	anion	electron affinity (kJ/mol)
[O]B(O)C#CCCF	[O-]B(O)C#CCCF	333